**Conformers, calculated (gas phase, atoms numbered as in the SMILES, hydrogens last, machine-learned potential, ±0.4 kJ/mol)**

COC(=O)[C@@H]1NNC[C@H]1N(CN)[C@@]1(C#N)CCCC[C@@H]1S(N)(=O)=O:

conformer  shape                                                                                                                                                         energy above the lowest (kJ/mol)
1          C1-O2-C3-O4 -2°; O2-C3-C5-N6 -179°; C8-C9-N10-C11 61°; C9-N10-C11-N12 -106°; N10-C11-N12-H36 171°; N10 on C13 axial; C14 on C13 equatorial; S21 on C20 axial  0.00
2          C1-O2-C3-O4 0°; O2-C3-C5-N6 -5°; C8-C9-N10-C11 49°; C9-N10-C11-N12 -70°; N10-C11-N12-H36 -57°; N10 on C13 axial; C14 on C13 equatorial; S21 on C20 axial      17.95
3          C1-O2-C3-O4 -3°; O2-C3-C5-N6 162°; C8-C9-N10-C11 67°; C9-N10-C11-N12 -125°; N10-C11-N12-H36 62°; N10 on C13 axial; C14 on C13 equatorial; S21 on C20 axial    23.07
4          C1-O2-C3-O4 0°; O2-C3-C5-N6 -65°; C8-C9-N10-C11 67°; C9-N10-C11-N12 -126°; N10-C11-N12-H36 62°; N10 on C13 axial; C14 on C13 equatorial; S21 on C20 axial     25.54
5          C1-O2-C3-O4 1°; O2-C3-C5-N6 163°; C8-C9-N10-C11 38°; C9-N10-C11-N12 60°; N10-C11-N12-H36 167°; hydrogen bond N6-H···O4 2.26 Å                                 25.84

COC(=O)[C@@H]1NSC[C@@H]1C(F)F:

conformer  shape                                                   energy above the lowest (kJ/mol)
1          C1-O2-C3-O4 4°; O2-C3-C5-N6 -138°; C8-C9-C10-F11 57°    0.00
2          C1-O2-C3-O4 0°; O2-C3-C5-N6 -163°; C8-C9-C10-F11 -55°   1.63
3          C1-O2-C3-O4 -2°; O2-C3-C5-N6 -65°; C8-C9-C10-F11 -175°  4.01
4          C1-O2-C3-O4 -2°; O2-C3-C5-N6 -51°; C8-C9-C10-F11 -178°  15.07

COC(=O)[C@@H]1Nc2ccccc2CS1:

conformer  shape                              energy above the lowest (kJ/mol)
1          C1-O2-C3-O4 2°; O2-C3-C5-N6 -163°  0.00
2          C1-O2-C3-O4 4°; O2-C3-C5-N6 -148°  7.54
3          C1-O2-C3-O4 -1°; O2-C3-C5-N6 30°   9.54
4          C1-O2-C3-O4 -1°; O2-C3-C5-N6 42°   11.98

COC(=O)[C@@H]1Nc2ccnnc2[C@@H](N)N1:

conformer  shape                                                    energy above the lowest (kJ/mol)
1          C1-O2-C3-O4 -1°; O2-C3-C5-N6 159°; C12-C13-N14-H24 -50°  0.00
2          C1-O2-C3-O4 -1°; O2-C3-C5-N6 -64°; C12-C13-N14-H24 -53°  1.13
3          C1-O2-C3-O4 1°; O2-C3-C5-N6 177°; C12-C13-N14-H24 -160°  1.78
4          C1-O2-C3-O4 0°; O2-C3-C5-N6 167°; C12-C13-N14-H24 -160°  4.64
5          C1-O2-C3-O4 1°; O2-C3-C5-N6 168°; C12-C13-N14-H24 -57°   6.32

COC(=O)[C@@H]1O[C@@H]1[C@@](C)(N)C1(C(=O)O)CCCCCC1:

conformer  shape                                                                                                                                                                                             energy above the lowest (kJ/mol)
1          C1-O2-C3-O4 -9°; O2-C3-C5-O6 -26°; O6-C7-C8-C9 -156°; C7-C8-N10-H29 57°; C7-C8-C11-C12 167°                                                                                                       0.00
2          C1-O2-C3-O4 1°; O2-C3-C5-O6 -171°; O6-C7-C8-C9 -133°; C7-C8-N10-H29 27°; C7-C8-C11-C12 -178°; hydrogen bond N10-H···O6 2.18 Å; hydrogen bond N10-H···O4 2.25 Å; hydrogen bond O14-H···N10 1.68 Å  0.15
3          C1-O2-C3-O4 6°; O2-C3-C5-O6 162°; O6-C7-C8-C9 -166°; C7-C8-N10-H29 176°; C7-C8-C11-C12 163°                                                                                                       11.50
4          C1-O2-C3-O4 5°; O2-C3-C5-O6 171°; O6-C7-C8-C9 -42°; C7-C8-N10-H29 44°; C7-C8-C11-C12 55°                                                                                                          14.89
5          C1-O2-C3-O4 -2°; O2-C3-C5-O6 -30°; O6-C7-C8-C9 -157°; C7-C8-N10-H29 -76°; C7-C8-C11-C12 -63°                                                                                                      15.33

COC(=O)[C@@H]1O[C@H]1[C@@](C)(N)C1(C(=O)O)CCCCCC1:

conformer  shape                                                                                                                         energy above the lowest (kJ/mol)
1          C1-O2-C3-O4 1°; O2-C3-C5-O6 -155°; O6-C7-C8-C9 -85°; C7-C8-N10-H29 46°; C7-C8-C11-C12 170°; hydrogen bond O14-H···N10 1.76 Å  0.00
2          C1-O2-C3-O4 -1°; O2-C3-C5-O6 23°; O6-C7-C8-C9 -70°; C7-C8-N10-H29 -53°; C7-C8-C11-C12 -43°                                    0.97
3          C1-O2-C3-O4 2°; O2-C3-C5-O6 -167°; O6-C7-C8-C9 -63°; C7-C8-N10-H29 82°; C7-C8-C11-C12 -45°                                    7.59
4          C1-O2-C3-O4 3°; O2-C3-C5-O6 -151°; O6-C7-C8-C9 -76°; C7-C8-N10-H29 -46°; C7-C8-C11-C12 -51°                                   13.22